## Calculated reaction enthalpies from bond strengths (gas phase, 298.15 K, bond dissociation enthalpies in kcal/mol, machine-learned potential, ±0.4 kcal/mol)

NC1COCO1 + O -> OC1COCO1 + N; broken C-N in NC1COCO1 89.4, O-H in O 118.6; formed C-O in OC1COCO1 99.5, N-H in N 107.2; ΔH 208.0 - 206.7 = 1.3 kcal/mol